Computed proton affinities (isolated molecules, 298.15 K, from a machine-learned potential, ±0.02 eV)

COCC(C)CO

ion formed	atom	proton affinity (eV)
C[OH+]CC(C)CO	O	9.119

COCC(CO)C1CC1

ion formed	atom	proton affinity (eV)
C[OH+]CC(CO)C1CC1	O	9.132

COCC(CO)CO

ion formed	atom	proton affinity (eV)
COCC(CO)C[OH2+]	O	9.264
C[OH+]CC(CO)CO	O	9.141

COCC(F)CO

ion formed	atom	proton affinity (eV)
C[OH+]CC(F)CO	O	8.845

COCC([SiH3])CO

ion formed	atom	proton affinity (eV)
C[OH+]CC([SiH3])CO	O	9.106

COCCC(CN)CO

ion formed	atom	proton affinity (eV)
COCCC(C[NH3+])CO	N	10.267

CP(C)CC(CN)CO

ion formed	atom	proton affinity (eV)
C[PH+](C)CC(CN)CO	P	10.285
CP(C)CC(C[NH3+])CO	N	10.123

CS(=O)(=O)C(CO)CO

ion formed	atom	proton affinity (eV)
CS(=O)(=[OH+])C(CO)CO	O	8.836
CS(=O)(=O)C(CO)C[OH2+]	O	8.823

CSC(C)CO

ion formed	atom	proton affinity (eV)
C[SH+]C(C)CO	S	8.938
CSC(C)C[OH2+]	O	8.556

CSC(CO)CCCl

ion formed	atom	proton affinity (eV)
C[SH+]C(CO)CCCl	S	8.870
CSC(C[OH2+])CCCl	O	8.729

CSCC(O)CO

ion formed	atom	proton affinity (eV)
C[SH+]CC(O)CO	S	8.902
CSCC(O)C[OH2+]	O	8.781
CSCC([OH2+])CO	O	8.734

CSCCCO

ion formed	atom	proton affinity (eV)
C[SH+]CCCO	S	8.834